**Calculated geometry and vibrations (gas phase, Å, at the energy minimum)**

**C=C(CC)CO/C=C\S, C7H12OS**

Harmonic vibrations (cm^-1): 21, 46, 82, 101, 156, 215, 228, 237, 292, 350, 409, 458, 504, 574, 660, 707, 727, 740, 798, 806, 884, 926, 940, 962, 1000, 1028, 1061, 1103, 1107, 1130, 1236, 1287, 1306, 1329, 1363, 1374, 1399, 1413, 1460, 1490, 1498, 1509, 1519, 1682, 1702, 2713, 3033, 3035, 3040, 3084, 3105, 3118, 3122, 3140, 3173, 3228, 3229
Zero-point energy: 460 kJ/mol
Entropy at 298.15 K (vibrations below 60 cm^-1 counted as 60): 433.7 J/(mol K)
Rotational constants (GHz): 2.117, 0.780, 0.664

21
C=C(CC)CO/C=C\S C7H12OS
C -0.2674 0.9386 2.2711
C -0.2031 0.1609 1.1889
C 1.0169 -0.6354 0.8230
C 0.7412 -2.1317 0.6956
C -1.3883 0.0404 0.2722
O -1.0157 0.1585 -1.1010
C -0.5520 1.3942 -1.4376
C 0.2566 1.5710 -2.4831
S 0.8771 0.2952 -3.5086
H 0.5617 1.0079 2.9619
H -1.1525 1.5192 2.4952
H 1.4046 -0.2637 -0.1289
H 1.7875 -0.4583 1.5735
H 0.3360 -2.5344 1.6236
H 0.0291 -2.3344 -0.1036
H 1.6583 -2.6702 0.4636
H -1.8447 -0.9449 0.3502
H -2.1422 0.7920 0.5203
H -0.8940 2.2236 -0.8314
H 0.5652 2.5685 -2.7525
H 0.2257 -0.6972 -2.8923

**C=C(CC)CO/C=C/c1ccc(F)cc1, C13H15FO**

Harmonic vibrations (cm^-1): 27, 28, 52, 73, 92, 104, 157, 173, 213, 272, 284, 301, 359, 398, 411, 421, 424, 455, 492, 528, 551, 640, 647, 715, 724, 803, 809, 812, 823, 827, 856, 892, 930, 953, 960, 973, 982, 1007, 1027, 1033, 1035, 1107, 1112, 1119, 1178, 1192, 1253, 1261, 1270, 1286, 1302, 1304, 1323, 1342, 1362, 1393, 1413, 1419, 1444, 1462, 1486, 1508, 1510, 1518, 1552, 1635, 1658, 1693, 1708, 2997, 3021, 3042, 3061, 3065, 3116, 3123, 3154, 3181, 3188, 3192, 3199, 3214, 3215, 3243
Zero-point energy: 652 kJ/mol
Entropy at 298.15 K (vibrations below 60 cm^-1 counted as 60): 511.3 J/(mol K)
Rotational constants (GHz): 2.563, 0.167, 0.160

30
C=C(CC)CO/C=C/c1ccc(F)cc1 C13H15FO
C 1.4550 -1.4717 -3.4971
C 0.6888 -0.5374 -2.9321
C 0.0916 0.6326 -3.6615
C 0.3925 0.6915 -5.1491
C 0.3380 -0.6399 -1.4797
O 0.7201 0.5710 -0.8343
C 0.4113 0.6700 0.4770
C -0.1752 -0.2540 1.2503
C -0.4715 -0.0401 2.6725
C -0.5759 -1.1462 3.5213
C -0.8330 -0.9996 4.8790
C -0.9900 0.2762 5.3851
F -1.2408 0.4324 6.6970
C -0.9120 1.3983 4.5801
C -0.6609 1.2318 3.2248
H 1.6922 -1.4571 -4.5504
H 1.8617 -2.2834 -2.9097
H -0.9910 0.6147 -3.5011
H 0.4408 1.5447 -3.1729
H -0.0702 1.5701 -5.5946
H 0.0106 -0.1880 -5.6667
H 1.4648 0.7507 -5.3316
H 0.8499 -1.4855 -1.0146
H -0.7428 -0.7743 -1.3557
H 0.7178 1.6316 0.8646
H -0.4193 -1.2283 0.8505
H -0.4445 -2.1396 3.1132
H -0.9100 -1.8524 5.5368
H -1.0634 2.3770 5.0107
H -0.6345 2.1051 2.5882

**C=C(CC)CO/C=C\c1ccc(F)cc1, C13H15FO**

Harmonic vibrations (cm^-1): 9, 29, 46, 61, 93, 112, 142, 214, 250, 267, 297, 302, 337, 405, 417, 424, 455, 470, 478, 561, 589, 640, 697, 722, 730, 762, 791, 800, 808, 829, 850, 858, 929, 932, 959, 966, 982, 986, 1032, 1034, 1048, 1105, 1113, 1122, 1127, 1181, 1222, 1252, 1266, 1281, 1301, 1310, 1323, 1340, 1388, 1405, 1419, 1438, 1453, 1462, 1483, 1502, 1508, 1518, 1551, 1632, 1656, 1703, 1706, 3020, 3035, 3042, 3056, 3102, 3116, 3123, 3149, 3163, 3180, 3188, 3209, 3215, 3239, 3240
Zero-point energy: 653 kJ/mol
Entropy at 298.15 K (vibrations below 60 cm^-1 counted as 60): 509.2 J/(mol K)
Rotational constants (GHz): 1.282, 0.237, 0.226

30
C=C(CC)CO/C=C\c1ccc(F)cc1 C13H15FO
C -0.6008 0.7904 -3.7150
C 0.0480 0.1450 -2.7440
C -0.2698 -1.2488 -2.2817
C -1.4060 -1.9345 -3.0203
C 1.1940 0.8113 -2.0368
O 1.0362 0.7972 -0.6150
C -0.0038 1.5464 -0.1680
C -0.4444 1.5280 1.0973
C 0.0275 0.7291 2.2265
C -0.6870 0.8002 3.4297
C -0.3106 0.0670 4.5463
C 0.8032 -0.7461 4.4519
F 1.1803 -1.4618 5.5267
C 1.5433 -0.8433 3.2885
C 1.1536 -0.1053 2.1778
H -1.4095 0.3345 -4.2669
H -0.3241 1.8002 -3.9875
H -0.4913 -1.2070 -1.2121
H 0.6427 -1.8478 -2.3627
H -1.1882 -2.0297 -4.0837
H -1.5681 -2.9336 -2.6204
H -2.3368 -1.3782 -2.9149
H 2.1218 0.2679 -2.2121
H 1.3177 1.8397 -2.3841
H -0.4748 2.1831 -0.9075
H -1.2727 2.1941 1.2981
H -1.5562 1.4416 3.4888
H -0.8623 0.1193 5.4730
H 2.4108 -1.4860 3.2601
H 1.7273 -0.1729 1.2679

**C=C(CC)CO/C=C\c1ccc([N+](=O)[O-])cc1, C13H15NO3**

Harmonic vibrations (cm^-1): 10, 23, 41, 55, 60, 86, 98, 119, 200, 214, 252, 267, 293, 312, 322, 400, 405, 420, 421, 469, 528, 556, 579, 621, 638, 703, 709, 751, 771, 785, 792, 808, 816, 849, 871, 880, 934, 939, 967, 986, 987, 1001, 1032, 1034, 1048, 1106, 1113, 1125, 1129, 1136, 1205, 1227, 1256, 1283, 1302, 1314, 1339, 1349, 1384, 1389, 1405, 1420, 1437, 1456, 1465, 1484, 1504, 1509, 1518, 1535, 1576, 1643, 1646, 1699, 1704, 3020, 3042, 3043, 3056, 3108, 3117, 3125, 3149, 3163, 3186, 3192, 3229, 3234, 3240, 3246
Zero-point energy: 681 kJ/mol
Entropy at 298.15 K (vibrations below 60 cm^-1 counted as 60): 547.9 J/(mol K)
Rotational constants (GHz): 1.099, 0.170, 0.161

32
C=C(CC)CO/C=C\c1ccc([N+](=O)[O-])cc1 C13H15NO3
C 2.4717 1.2060 3.2498
C 1.3981 0.5714 2.7751
C 1.3063 -0.9131 2.5607
C 2.5535 -1.6990 2.9259
C 0.1624 1.3500 2.4270
O -0.2695 1.1052 1.0816
C 0.5636 1.5929 0.1357
C 0.4150 1.3728 -1.1794
C -0.6023 0.5883 -1.8692
C -0.5434 0.5235 -3.2697
C -1.4729 -0.1951 -4.0021
C -2.4770 -0.8634 -3.3182
N -3.4696 -1.6244 -4.0793
O -3.3764 -1.6204 -5.2990
O -4.3344 -2.2193 -3.4512
C -2.5698 -0.8290 -1.9354
C -1.6345 -0.1026 -1.2145
H 3.3679 0.6780 3.5404
H 2.4706 2.2811 3.3701
H 0.4500 -1.2846 3.1321
H 1.0501 -1.0876 1.5125
H 2.4000 -2.7601 2.7397
H 3.4091 -1.3764 2.3337
H 2.8056 -1.5763 3.9787
H 0.3229 2.4204 2.5705
H -0.6796 1.0351 3.0415
H 1.3863 2.1972 0.4999
H 1.1543 1.8517 -1.8068
H 0.2459 1.0500 -3.7888
H -1.4337 -0.2443 -5.0785
H -3.3670 -1.3628 -1.4429
H -1.7031 -0.0653 -0.1400

**C=C(CCO)CO/C=C\C#N, C8H11NO2**

Harmonic vibrations (cm^-1): 54, 75, 102, 114, 146, 191, 216, 275, 290, 349, 379, 408, 450, 462, 504, 564, 585, 713, 732, 808, 823, 865, 892, 923, 942, 980, 990, 1016, 1054, 1059, 1104, 1168, 1194, 1261, 1291, 1307, 1359, 1368, 1412, 1418, 1435, 1445, 1451, 1482, 1504, 1511, 1674, 1714, 2276, 3014, 3022, 3051, 3078, 3098, 3100, 3157, 3199, 3219, 3247, 3764
Zero-point energy: 474 kJ/mol
Entropy at 298.15 K (vibrations below 60 cm^-1 counted as 60): 439.2 J/(mol K)
Rotational constants (GHz): 1.599, 0.888, 0.675

22
C=C(CCO)CO/C=C\C#N C8H11NO2
C -0.6386 -1.2802 -1.1901
C -0.4415 0.0142 -0.9481
C -1.5660 0.9985 -0.7868
C -1.8355 1.4367 0.6536
O -2.3947 0.3994 1.4262
C 0.9303 0.6189 -0.8499
O 1.9944 -0.2787 -1.1799
C 2.5229 -1.0812 -0.2627
C 2.1995 -1.3237 1.0226
C 1.1165 -0.7864 1.7647
N 0.2454 -0.3873 2.4162
H -1.6417 -1.6737 -1.2667
H 0.1837 -1.9696 -1.3152
H -2.4839 0.5587 -1.1759
H -1.3517 1.8928 -1.3817
H -0.9241 1.8198 1.1220
H -2.5586 2.2524 0.6335
H -1.6749 -0.0370 1.8944
H 1.1064 1.0513 0.1371
H 1.0230 1.4204 -1.5821
H 3.3663 -1.6147 -0.6786
H 2.8231 -2.0305 1.5475

**C=C(CCO)CO/C=C/C1CC1, C10H16O2**

Harmonic vibrations (cm^-1): 22, 38, 54, 95, 107, 125, 143, 204, 214, 275, 300, 328, 408, 420, 425, 479, 492, 588, 644, 729, 785, 810, 822, 831, 855, 892, 925, 936, 954, 965, 1004, 1022, 1035, 1043, 1052, 1082, 1088, 1100, 1126, 1142, 1204, 1210, 1226, 1229, 1236, 1267, 1316, 1331, 1356, 1366, 1373, 1404, 1413, 1433, 1458, 1471, 1484, 1509, 1514, 1532, 1702, 1706, 2993, 3013, 3054, 3056, 3105, 3110, 3142, 3143, 3146, 3154, 3180, 3205, 3233, 3233, 3246, 3802
Zero-point energy: 641 kJ/mol
Entropy at 298.15 K (vibrations below 60 cm^-1 counted as 60): 482.5 J/(mol K)
Rotational constants (GHz): 1.848, 0.353, 0.329

28
C=C(CCO)CO/C=C/C1CC1 C10H16O2
C 0.9838 0.8684 -3.3756
C 0.1706 0.8763 -2.3169
C -1.2168 1.4493 -2.3666
C -2.2762 0.3574 -2.2796
O -2.1976 -0.5527 -3.3629
C 0.5902 0.2159 -1.0374
O 0.3223 1.1030 0.0368
C 0.5904 0.6252 1.2790
C 1.0925 -0.5696 1.6029
C 1.3293 -0.9811 3.0077
C 0.3568 -1.9077 3.6903
C 0.4692 -0.4732 4.1288
H 1.9779 0.4456 -3.3188
H 0.6750 1.2960 -4.3196
H -1.3500 2.0019 -3.2965
H -1.3550 2.1379 -1.5318
H -3.2686 0.8005 -2.3267
H -2.1933 -0.1711 -1.3244
H -1.2697 -0.7606 -3.5028
H 0.0271 -0.7114 -0.8776
H 1.6536 -0.0342 -1.0650
H 0.3394 1.3613 2.0294
H 1.3583 -1.2844 0.8352
H 2.3680 -1.1505 3.2627
H 0.7523 -2.6731 4.3402
H -0.5252 -2.1844 3.1325
H -0.3500 0.1843 3.8819
H 0.9457 -0.2691 5.0749